Geometry and vibrations (calculated, gas phase, Å, at the energy minimum):

CS[C@H]1[C@H](COc2csnn2)CS[C@]2(C#N)CCCC[C@H]12, C14H19N3OS3

40
C14H19N3OS3
N -0.9002 -4.0084 -2.9386
H 2.2152 1.2255 -3.3238
C -0.9636 3.0834 1.8754
C -1.7110 -3.1471 -2.2712
C 0.1929 -2.2509 -1.2253
N 3.5392 0.5135 0.7642
C 1.9739 0.8606 -2.3281
C 0.5245 -1.1774 -0.2054
C 2.4587 0.6799 1.1457
C -3.0333 -3.1982 -2.6446
H -1.1803 0.0107 -0.5685
H -1.7100 2.2153 0.0387
H -0.4597 3.9041 1.3561
S -3.1545 -4.3680 -3.8453
H 0.5939 -3.2158 -0.9133
C 1.0946 0.9471 1.6238
H -1.0556 -1.7146 1.1487
H 1.8081 1.7771 3.4819
C 0.0296 -1.6232 1.1700
H 0.0331 3.5006 3.7507
C -1.1431 1.9125 0.9211
H 2.4698 -0.0952 -2.1736
H 0.4508 -2.5967 1.4171
S 0.1803 0.7007 -2.2816
H -1.7128 1.1219 1.4180
H 2.3356 1.5755 -1.5928
N -1.5263 -4.7281 -3.8152
H -3.8513 -2.6117 -2.2676
C 1.2110 2.1122 2.6327
H 0.5986 -2.0008 -2.2040
H 1.6135 -1.1090 -0.1919
H 0.7201 2.1221 -0.0959
H 1.7780 2.9047 2.1370
H -0.6768 1.8974 3.6454
C -0.1004 0.1777 -0.5670
C 0.1837 1.3295 0.4356
H -1.9369 3.4573 2.1939
C -0.1365 2.6581 3.0798
S 0.4842 -0.5081 2.5357
O -1.2370 -2.3342 -1.3180

Vibrational wavenumbers, cm⁻¹: 18, 22, 33, 44, 72, 102, 108, 127, 133, 143, 153, 173, 179, 195, 221, 260, 276, 284, 307, 329, 351, 373, 419, 434, 464, 473, 488, 513, 533, 539, 564, 593, 618, 638, 683, 723, 732, 753, 773, 787, 804, 828, 868, 872, 899, 903, 918, 932, 939, 961, 970, 977, 984, 1008, 1032, 1056, 1080, 1090, 1100, 1114, 1132, 1140, 1150, 1172, 1185, 1193, 1239, 1256, 1267, 1275, 1282, 1302, 1304, 1309, 1344, 1349, 1360, 1365, 1373, 1376, 1384, 1395, 1396, 1397, 1412, 1477, 1481, 1483, 1486, 1493, 1496, 1501, 1505, 1565, 2270, 3018, 3022, 3028, 3032, 3047, 3047, 3048, 3056, 3059, 3077, 3078, 3085, 3086, 3098, 3113, 3117, 3136, 3146, 3275
Zero-point energy: 8.719 eV
Entropy at 298.15 K (vibrations below 60 cm^-1 counted as 60): 623.4 J/(mol K)
Rotational constants (GHz): 0.495, 0.126, 0.123

CS[C@H]1[C@H](COc2csnn2)CS[C@@]2(C#N)CCCC[C@@H]12, C14H19N3OS3

40
C14H19N3OS3
O 1.4124 -2.3968 -0.3192
C -0.8893 1.2369 0.2161
C 1.6020 -0.1138 1.3590
C 1.3344 -0.0298 -0.1430
N 2.7828 -3.5692 -1.8323
H 3.0763 -1.2071 -0.6381
H -1.3858 -1.7828 -3.4628
S 1.0528 1.3556 2.2372
C -0.9023 -1.7275 -2.4901
H 0.6053 -5.0104 0.2405
C -1.6685 3.6060 -0.0044
C -0.5682 2.5999 -0.3882
C 2.0044 -1.1958 -0.8413
H -2.4304 3.6345 -0.7838
C 1.8346 -3.5458 -0.8608
H 0.4027 2.9329 -0.0172
H -1.7227 2.4913 3.2841
H -3.1366 2.5346 1.1896
C -0.7021 1.3385 1.7519
C -1.3001 2.6658 2.2963
C 1.3525 -4.7822 -0.4983
H -0.4890 2.5289 -1.4726
H 1.8592 -1.1493 -1.9195
H -0.4819 3.3795 2.4163
C -1.3528 0.1788 2.3710
C -0.1754 0.0276 -0.4104
S 2.1627 -5.9135 -1.4406
H -0.6258 -0.8776 0.0059
H 0.0171 -2.3061 -2.5196
H -1.2380 4.6062 0.0539
H -2.7767 4.1364 1.7821
S -0.6032 0.0248 -2.1843
H -1.5732 -2.1350 -1.7370
N 3.0659 -4.7656 -2.2446
H 1.8002 0.8783 -0.5363
H 2.6727 -0.1835 1.5549
H -1.9535 1.0455 0.0518
N -1.8618 -0.7639 2.8106
H 1.1254 -0.9965 1.7867
C -2.3259 3.2504 1.3362

Vibrational wavenumbers, cm⁻¹: 22, 29, 32, 61, 70, 86, 111, 116, 139, 149, 156, 175, 198, 207, 234, 242, 273, 282, 293, 305, 337, 373, 393, 423, 446, 460, 503, 518, 534, 553, 583, 608, 643, 677, 685, 735, 740, 756, 761, 776, 802, 827, 840, 863, 888, 898, 908, 926, 939, 956, 977, 980, 997, 1003, 1030, 1041, 1061, 1082, 1100, 1112, 1124, 1153, 1175, 1183, 1188, 1193, 1233, 1252, 1255, 1269, 1274, 1292, 1295, 1312, 1334, 1346, 1356, 1361, 1367, 1370, 1377, 1390, 1391, 1398, 1413, 1473, 1474, 1487, 1491, 1492, 1506, 1517, 1517, 1565, 2272, 3028, 3038, 3039, 3044, 3047, 3050, 3051, 3052, 3054, 3057, 3083, 3096, 3105, 3107, 3109, 3113, 3141, 3146, 3272
Zero-point energy: 8.719 eV
Entropy at 298.15 K (vibrations below 60 cm^-1 counted as 60): 624.4 J/(mol K)
Rotational constants (GHz): 0.524, 0.130, 0.121